Calculated bond dissociation enthalpies (gas phase, 298.15 K, machine-learned potential, ±2 kJ/mol)

**Nc1cncc(S)c1**

bond  radicals formed                        bond dissociation enthalpy (kJ/mol)
C-N   amino radical ([NH2]) + Sc1c[c]cnc1    437
C-S   Nc1c[c]cnc1 + sulfanyl radical ([SH])  367
N-H   [NH]c1cncc(S)c1 + hydrogen atom ([H])  384
C-H   Nc1[c]ncc(S)c1 + hydrogen atom ([H])   448
C-H   Nc1cn[c]c(S)c1 + hydrogen atom ([H])   453
S-H   Nc1cncc([S])c1 + hydrogen atom ([H])   337
C-H   Nc1[c]c(S)cnc1 + hydrogen atom ([H])   474

**O=Cc1cncc(F)c1**

bond  radicals formed                         bond dissociation enthalpy (kJ/mol)
C-C   formyl radical ([CH]=O) + Fc1c[c]cnc1   406
C-F   O=Cc1c[c]cnc1 + fluorine atom ([F])     520
C-H   O=[C]c1cncc(F)c1 + hydrogen atom ([H])  379
C-H   O=Cc1[c]ncc(F)c1 + hydrogen atom ([H])  461
C-H   O=Cc1cn[c]c(F)c1 + hydrogen atom ([H])  454
C-H   O=Cc1[c]c(F)cnc1 + hydrogen atom ([H])  483

**O=Cc1cncc(O)c1**

bond  radicals formed                          bond dissociation enthalpy (kJ/mol)
C-C   formyl radical ([CH]=O) + Oc1c[c]cnc1    412
C-O   O=Cc1c[c]cnc1 + hydroxyl radical ([OH])  467
C-H   O=[C]c1cncc(O)c1 + hydrogen atom ([H])   383
C-H   O=Cc1[c]ncc(O)c1 + hydrogen atom ([H])   454
C-H   O=Cc1cn[c]c(O)c1 + hydrogen atom ([H])   446
O-H   [O]c1cncc(C=O)c1 + hydrogen atom ([H])   378
C-H   O=Cc1[c]c(O)cnc1 + hydrogen atom ([H])   480

**OCc1cncc(O)c1**

bond  radicals formed                             bond dissociation enthalpy (kJ/mol)
C-O   hydroxyl radical ([OH]) + [CH2]c1cncc(O)c1  340
C-C   [CH2]O + Oc1c[c]cnc1                        415
C-O   OCc1c[c]cnc1 + hydroxyl radical ([OH])      464
O-H   [O]Cc1cncc(O)c1 + hydrogen atom ([H])       441
C-H   O[CH]c1cncc(O)c1 + hydrogen atom ([H])      346
C-H   OCc1[c]ncc(O)c1 + hydrogen atom ([H])       452
C-H   OCc1cn[c]c(O)c1 + hydrogen atom ([H])       447
O-H   [O]c1cncc(CO)c1 + hydrogen atom ([H])       370
C-H   OCc1[c]c(O)cnc1 + hydrogen atom ([H])       475

**OCc1cncc(S)c1**

bond  radicals formed                             bond dissociation enthalpy (kJ/mol)
C-O   hydroxyl radical ([OH]) + [CH2]c1cncc(S)c1  340
C-C   [CH2]O + Sc1c[c]cnc1                        417
C-S   OCc1c[c]cnc1 + sulfanyl radical ([SH])      367
O-H   [O]Cc1cncc(S)c1 + hydrogen atom ([H])       441
C-H   O[CH]c1cncc(S)c1 + hydrogen atom ([H])      346
C-H   OCc1[c]ncc(S)c1 + hydrogen atom ([H])       451
C-H   OCc1cn[c]c(S)c1 + hydrogen atom ([H])       448
S-H   OCc1cncc([S])c1 + hydrogen atom ([H])       340
C-H   OCc1[c]c(S)cnc1 + hydrogen atom ([H])       473

**Sc1cncc(Cl)c1**

bond  radicals formed                         bond dissociation enthalpy (kJ/mol)
C-S   sulfanyl radical ([SH]) + Clc1c[c]cnc1  366
C-Cl  Sc1c[c]cnc1 + chlorine atom ([Cl])      403
S-H   [S]c1cncc(Cl)c1 + hydrogen atom ([H])   340
C-H   Sc1[c]ncc(Cl)c1 + hydrogen atom ([H])   451
C-H   Sc1cn[c]c(Cl)c1 + hydrogen atom ([H])   458
C-H   Sc1[c]c(Cl)cnc1 + hydrogen atom ([H])   479

**Sc1cncc(S)c1**

bond  radicals formed                        bond dissociation enthalpy (kJ/mol)
C-S   sulfanyl radical ([SH]) + Sc1c[c]cnc1  367
S-H   [S]c1cncc(S)c1 + hydrogen atom ([H])   339
C-H   Sc1[c]ncc(S)c1 + hydrogen atom ([H])   451
C-H   Sc1[c]c(S)cnc1 + hydrogen atom ([H])   473

**C#Cc1ccncc1O**

bond  radicals formed                          bond dissociation enthalpy (kJ/mol)
C-C   [C]#C + Oc1[c]ccnc1                      592
C-O   C#Cc1[c]cncc1 + hydroxyl radical ([OH])  479
C-H   [C]#Cc1ccncc1O + hydrogen atom ([H])     546
C-H   C#Cc1[c]cncc1O + hydrogen atom ([H])     477
C-H   C#Cc1c[c]ncc1O + hydrogen atom ([H])     455
C-H   C#Cc1ccn[c]c1O + hydrogen atom ([H])     453
O-H   C#Cc1ccncc1[O] + hydrogen atom ([H])     377